**Enthalpies of isomers (calculated, gas phase, 298.15 K)**

**C12H11NO3 (±0.3 kcal/mol)**

isomer                                relative enthalpy (kcal/mol)
COc1ccc([C@@H]2C(=O)OC[C@H]2C#N)cc1   0.0
COc1ccc([C@@H]2C(=O)OC[C@@H]2C#N)cc1  1.1

**C7H17NO3Si (±0.5 kcal/mol)**

isomer                  relative enthalpy (kcal/mol)
C[Si](C)(C)COCOCC(N)=O  9.0
C[Si](C)(C)COC(=O)OCCN  0.0

**C4H5NO2 (±0.17 kcal/mol)**

isomer                 relative enthalpy (kcal/mol)
O=C[C@@H]1N[C@H]1C=O   0.0
O=C[C@@H]1N[C@@H]1C=O  2.0

**C11H11F3O4 (±0.8 kcal/mol)**

isomer                                relative enthalpy (kcal/mol)
O=C(COc1ccccc1)C[C@@H](O)OC(F)(F)F    12.5
COCOC(=O)OCc1ccc(C(F)(F)F)cc1         7.5
O=C(COC(F)(F)F)C[C@@H](O)Oc1ccccc1    12.6
COc1ccc([C@@H](COC(F)(F)F)C(=O)O)cc1  0.0
COc1ccc(CC(=O)OCOC(F)(F)F)cc1         9.0

**C14H15NO (±0.7 kcal/mol)**

isomer                      relative enthalpy (kcal/mol)
COCc1cccnc1Cc1ccccc1        18.6
CN(C)c1ccc(Oc2ccccc2)cc1    24.1
C#CN(C(C)=O)c1cccc2c1CCCC2  36.2
Nc1ccc(-c2ccc(CCO)cc2)cc1   0.0

**C11H18BN5O2S (±0.3 kcal/mol)**

isomer                                           relative enthalpy (kcal/mol)
OB(O)[C@@]12CNCC[C@@H]1C[C@H](/N=C\c1ncsn1)CN2   3.3
OB(O)[C@@]12CNCC[C@@H]1C[C@@H](/N=C/c1ncsn1)CN2  0.0
OB(O)[C@@]12CNCC[C@@H]1C[C@@H](/N=C\c1ncsn1)CN2  10.0
OB(O)[C@@]12CNCC[C@H]1C[C@@H](/N=C\c1ncsn1)CN2   3.3

**C5H8O3 (±0.18 kcal/mol)**

isomer                 relative enthalpy (kcal/mol)
CC(=O)[C@@H](O)/C=C/O  3.4
CC(=O)[C@@H](O)/C=C\O  0.0

**C14H20N6O2 (±0.3 kcal/mol)**

isomer                                               relative enthalpy (kcal/mol)
CCO[C@@H]1NC[C@@H](CC)[C@H]1NC(=O)c1cnc2cn[nH]c2n1   1.7
CCO[C@@H]1NC[C@H](CC)[C@H]1NC(=O)c1cnc2cn[nH]c2n1    1.0
CCO[C@@H]1NC[C@@H](CC)[C@@H]1NC(=O)c1cnc2cn[nH]c2n1  0.0
CCO[C@@H]1NC[C@H](CC)[C@@H]1NC(=O)c1cnc2cn[nH]c2n1   1.9